Conformers of C=C[C@H](O/C=C/Oc1ccccc1)c1cccs1 (calculated, gas phase, atoms numbered as in the SMILES, hydrogens last, ±0.4 kJ/mol)

conformer: shape | ΔE (kJ/mol)
1: C1-C2-C3-O4 0°; C2-C3-O4-C5 172°; C3-O4-C5-C6 -6°; C5-C6-O7-C8 -128°; C6-O7-C8-C9 -165° | 0.0
2: C1-C2-C3-O4 -122°; C2-C3-O4-C5 172°; C3-O4-C5-C6 -5°; C5-C6-O7-C8 -130°; C6-O7-C8-C9 18° | 0.2
3: C1-C2-C3-O4 -123°; C2-C3-O4-C5 170°; C3-O4-C5-C6 -2°; C5-C6-O7-C8 -129°; C6-O7-C8-C9 15° | 1.6
4: C1-C2-C3-O4 10°; C2-C3-O4-C5 78°; C3-O4-C5-C6 -6°; C5-C6-O7-C8 129°; C6-O7-C8-C9 167° | 6.0
5: C1-C2-C3-O4 128°; C2-C3-O4-C5 161°; C3-O4-C5-C6 8°; C5-C6-O7-C8 133°; C6-O7-C8-C9 -17° | 7.2